# Proton affinities of CS(=O)(=O)c1ccc(C=O)s1, computed (gas phase, 298.15 K, ±2 kJ/mol)

| ion formed | atom | proton affinity (kJ/mol) |
| --- | --- | --- |
| CS(=O)(=O)c1ccc(C=[OH+])s1 | O | 817.8 |
| CS(=O)(=[OH+])c1ccc(C=O)s1 | O | 801.7 |